Conformers (calculated, gas phase, atoms numbered as in the SMILES, hydrogens last, ±0.004 eV):

C=COB(O)[C@@H]1C[C@@H]2COCO[C@@H]2[C@H]2N[C@H](NN)N[C@H]21:

| conformer | shape | relative energy (eV) |
| --- | --- | --- |
| 1 | C1-C2-O3-B4 180°; C2-O3-B4-O5 1°; O3-B4-O5-H24 180°; O3-B4-C6-C7 -16°; N15-C16-N17-N18 -56°; B4 on C6 equatorial; C9 on C8 equatorial; O12 on C13 axial; N15 on C14 axial; N19 on C20 equatorial; C7 on C8 axial; C14 on C13 equatorial; hydrogen bond O5-H···N19 1.90 Å | 0.000 |
| 2 | C1-C2-O3-B4 -178°; C2-O3-B4-O5 1°; O3-B4-O5-H24 180°; O3-B4-C6-C7 -18°; N15-C16-N17-N18 175°; B4 on C6 equatorial; C9 on C8 equatorial; O12 on C13 axial; N15 on C14 axial; N19 on C20 equatorial; C7 on C8 axial; C14 on C13 equatorial; hydrogen bond O5-H···N19 1.92 Å | 0.029 |
| 3 | C1-C2-O3-B4 62°; C2-O3-B4-O5 0°; O3-B4-O5-H24 -1°; O3-B4-C6-C7 12°; N15-C16-N17-N18 60°; B4 on C6 equatorial; C9 on C8 equatorial; O12 on C13 axial; N15 on C14 axial; N19 on C20 equatorial; C7 on C8 axial; C14 on C13 equatorial | 0.222 |
| 4 | C1-C2-O3-B4 -62°; C2-O3-B4-O5 0°; O3-B4-O5-H24 2°; O3-B4-C6-C7 -29°; N15-C16-N17-N18 -65°; B4 on C6 equatorial; C9 on C8 equatorial; O12 on C13 axial; N15 on C14 axial; N19 on C20 equatorial; C7 on C8 axial; C14 on C13 equatorial; hydrogen bond N19-H···O5 2.28 Å | 0.242 |
| 5 | C1-C2-O3-B4 151°; C2-O3-B4-O5 171°; O3-B4-O5-H24 175°; O3-B4-C6-C7 -135°; N15-C16-N17-N18 75°; B4 on C6 equatorial; C9 on C8 equatorial; O12 on C13 axial; N15 on C14 axial; N19 on C20 equatorial; C7 on C8 axial; C14 on C13 equatorial | 0.390 |

C=COB(O)[C@@H]1C[C@@H]2COCO[C@H]2[C@@H]2N[C@@H](NN)N[C@@H]21:

| conformer | shape | relative energy (eV) |
| --- | --- | --- |
| 1 | C1-C2-O3-B4 -177°; C2-O3-B4-O5 1°; O3-B4-O5-H24 -178°; O3-B4-C6-C7 165°; N15-C16-N17-N18 -171°; B4 on C6 equatorial; C9 on C8 equatorial; O12 on C13 equatorial; N15 on C14 equatorial; N19 on C20 axial; C7 on C8 equatorial; C14 on C13 equatorial | 0.000 |
| 2 | C1-C2-O3-B4 -180°; C2-O3-B4-O5 -1°; O3-B4-O5-H24 175°; O3-B4-C6-C7 -65°; N15-C16-N17-N18 -166°; B4 on C6 equatorial; C9 on C8 equatorial; O12 on C13 equatorial; N15 on C14 equatorial; N19 on C20 axial; C7 on C8 equatorial; C14 on C13 equatorial; hydrogen bond O5-H···N19 1.89 Å | 0.004 |
| 3 | C1-C2-O3-B4 62°; C2-O3-B4-O5 1°; O3-B4-O5-H24 -3°; O3-B4-C6-C7 -33°; N15-C16-N17-N18 65°; B4 on C6 equatorial; C9 on C8 equatorial; O12 on C13 equatorial; N15 on C14 equatorial; N19 on C20 axial; C7 on C8 equatorial; C14 on C13 equatorial | 0.031 |
| 4 | C1-C2-O3-B4 -176°; C2-O3-B4-O5 0°; O3-B4-O5-H24 -180°; O3-B4-C6-C7 -20°; N15-C16-N17-N18 67°; B4 on C6 equatorial; C9 on C8 equatorial; O12 on C13 equatorial; N15 on C14 equatorial; N19 on C20 axial; C7 on C8 equatorial; C14 on C13 equatorial | 0.065 |
| 5 | C1-C2-O3-B4 56°; C2-O3-B4-O5 9°; O3-B4-O5-H24 -4°; O3-B4-C6-C7 -165°; N15-C16-N17-N18 84°; B4 on C6 equatorial; C9 on C8 equatorial; O12 on C13 equatorial; N15 on C14 equatorial; N19 on C20 axial; C7 on C8 equatorial; C14 on C13 equatorial; hydrogen bond N18-H···N19 2.25 Å | 0.088 |

C=COB(O)[C@@H]1C[C@@H]2COCO[C@H]2[C@@H]2N[C@H](NN)N[C@@H]21:

| conformer | shape | relative energy (eV) |
| --- | --- | --- |
| 1 | C1-C2-O3-B4 -158°; C2-O3-B4-O5 -171°; O3-B4-O5-H24 2°; O3-B4-C6-C7 -177°; N15-C16-N17-N18 178°; B4 on C6 equatorial; C9 on C8 equatorial; O12 on C13 equatorial; N15 on C14 equatorial; N19 on C20 axial; C7 on C8 equatorial; C14 on C13 equatorial | 0.000 |
| 2 | C1-C2-O3-B4 177°; C2-O3-B4-O5 -4°; O3-B4-O5-H24 178°; O3-B4-C6-C7 16°; N15-C16-N17-N18 63°; B4 on C6 equatorial; C9 on C8 equatorial; O12 on C13 equatorial; N15 on C14 equatorial; N19 on C20 axial; C7 on C8 equatorial; C14 on C13 equatorial | 0.068 |
| 3 | C1-C2-O3-B4 -176°; C2-O3-B4-O5 5°; O3-B4-O5-H24 179°; O3-B4-C6-C7 -171°; N15-C16-N17-N18 71°; B4 on C6 equatorial; C9 on C8 equatorial; O12 on C13 equatorial; N15 on C14 equatorial; N19 on C20 axial; C7 on C8 equatorial; C14 on C13 equatorial | 0.112 |
| 4 | C1-C2-O3-B4 -44°; C2-O3-B4-O5 -2°; O3-B4-O5-H24 -174°; O3-B4-C6-C7 -9°; N15-C16-N17-N18 81°; B4 on C6 equatorial; C9 on C8 equatorial; O12 on C13 equatorial; N15 on C14 equatorial; N19 on C20 axial; C7 on C8 equatorial; C14 on C13 equatorial | 0.131 |
| 5 | C1-C2-O3-B4 54°; C2-O3-B4-O5 0°; O3-B4-O5-H24 177°; O3-B4-C6-C7 16°; N15-C16-N17-N18 72°; B4 on C6 equatorial; C9 on C8 equatorial; O12 on C13 equatorial; N15 on C14 equatorial; N19 on C20 axial; C7 on C8 equatorial; C14 on C13 equatorial | 0.199 |

C=COB(O)N1C[C@@](NN)(O[C@@H](O)c2nonc2N)C[C@@H]1Br:

| conformer | shape | relative energy (eV) |
| --- | --- | --- |
| 1 | C1-C2-O3-B4 178°; C2-O3-B4-O5 -4°; O3-B4-O5-H26 163°; O3-B4-N6-C7 -12°; C7-C8-N9-N10 48° | 0.000 |
| 2 | C1-C2-O3-B4 -151°; C2-O3-B4-O5 0°; O3-B4-O5-H26 -173°; O3-B4-N6-C7 -161°; C7-C8-N9-N10 71°; hydrogen bond N10-H···O11 2.26 Å | 0.097 |
| 3 | C1-C2-O3-B4 177°; C2-O3-B4-O5 -4°; O3-B4-O5-H26 162°; O3-B4-N6-C7 -24°; C7-C8-N9-N10 -180° | 0.107 |
| 4 | C1-C2-O3-B4 -134°; C2-O3-B4-O5 13°; O3-B4-O5-H26 7°; O3-B4-N6-C7 178°; C7-C8-N9-N10 56° | 0.147 |
| 5 | C1-C2-O3-B4 -139°; C2-O3-B4-O5 13°; O3-B4-O5-H26 8°; O3-B4-N6-C7 -179°; C7-C8-N9-N10 178° | 0.307 |